Enthalpies of isomers of C17H28N4OS (computed, gas phase, 298.15 K, ±0.3 kcal/mol)

isomer: enthalpy above the lowest of these (kcal/mol)
- C[C@@H](C[C@H]1N[C@@H](C=O)C[C@@H]2[C@H]1SC[C@@H]2C(C)(C)C)n1cncn1: 0.0
- C[C@@H](C[C@@H]1N[C@@H](C=O)C[C@H]2[C@@H]1SC[C@H]2C(C)(C)C)n1cncn1: 1.4
- C[C@@H](C[C@@H]1N[C@@H](C=O)C[C@@H]2[C@H]1SC[C@@H]2C(C)(C)C)n1cncn1: 3.7
- C[C@@H](C[C@@H]1N[C@H](C=O)C[C@H]2[C@H]1SC[C@H]2C(C)(C)C)n1cncn1: 4.9